Calculated conformers of CC(C)[C@@H]1CC[C@@H](N)CC1 (gas phase, atoms numbered as in the SMILES, hydrogens last, from a machine-learned potential, ±0.1 kcal/mol)

conformer: shape | relative energy (kcal/mol)
1: C1-C2-C4-C5 -180°; C6-C7-N8-H24 -61°; C2 on C4 equatorial; N8 on C7 equatorial | 0.00
2: C1-C2-C4-C5 -180°; C6-C7-N8-H24 178°; C2 on C4 equatorial; N8 on C7 equatorial | 0.26
3: C1-C2-C4-C5 67°; C6-C7-N8-H24 178°; C2 on C4 equatorial; N8 on C7 equatorial | 0.33
4: C1-C2-C4-C5 -57°; C6-C7-N8-H24 -61°; C2 on C4 axial; N8 on C7 axial | 2.20
5: C1-C2-C4-C5 -57°; C6-C7-N8-H24 -180°; C2 on C4 axial; N8 on C7 axial | 2.93